# Calculated effects of one substituent (isolated molecules, 298.15 K, from a machine-learned potential, ±0.5 kcal/mol)

## Bond dissociation enthalpy

{"substituent": "hydroxymethyl", "molecule": "OCC1CCC1 (hydroxymethylcyclobutane)", "product": "OCC1C[CH]C1 + [H]", "bond_dissociation_enthalpy_kcal_per_mol": 99.8}
{"substituent": "ethyl", "molecule": "CCC1CCC1 (ethylcyclobutane)", "product": "CCC1C[CH]C1 + [H]", "bond_dissociation_enthalpy_kcal_per_mol": 99.9}
{"substituent": "fluoromethyl", "molecule": "FCC1CCC1 (fluoromethylcyclobutane)", "product": "FCC1C[CH]C1 + [H]", "bond_dissociation_enthalpy_kcal_per_mol": 100.1}
{"substituent": "4-nitrophenyl", "molecule": "O=[N+]([O-])c1ccc(C2CCC2)cc1 ((4-nitrophenyl)cyclobutane)", "product": "O=[N+]([O-])c1ccc(C2C[CH]C2)cc1 + [H]", "bond_dissociation_enthalpy_kcal_per_mol": 100.2}
{"substituent": "2-furyl", "molecule": "c1coc(C2CCC2)c1 (2-cyclobutylfuran)", "product": "[CH]1CC(c2ccco2)C1 + [H]", "bond_dissociation_enthalpy_kcal_per_mol": 100.4}
{"substituent": "mercapto", "molecule": "SC1CCC1 (mercaptocyclobutane)", "product": "SC1C[CH]C1 + [H]", "bond_dissociation_enthalpy_kcal_per_mol": 100.7}
{"substituent": "fluoro", "molecule": "FC1CCC1 (fluorocyclobutane)", "product": "FC1C[CH]C1 + [H]", "bond_dissociation_enthalpy_kcal_per_mol": 100.8}
{"substituent": "trifluoromethoxy", "molecule": "FC(F)(F)OC1CCC1 (trifluoromethoxycyclobutane)", "product": "FC(F)(F)OC1C[CH]C1 + [H]", "bond_dissociation_enthalpy_kcal_per_mol": 100.9}

{"substituent": "carbamoyl", "molecule": "NC(=O)c1cscc1C(N)=O", "product": "NC(=O)c1[c]scc1C(N)=O + [H]", "bond_dissociation_enthalpy_kcal_per_mol": 116.3}
{"substituent": "isopropyl", "molecule": "CC(C)c1cscc1C(N)=O", "product": "CC(C)c1cs[c]c1C(N)=O + [H]", "bond_dissociation_enthalpy_kcal_per_mol": 116.4}
{"substituent": "benzyl", "molecule": "NC(=O)c1cscc1Cc1ccccc1", "product": "NC(=O)c1[c]scc1Cc1ccccc1 + [H]", "bond_dissociation_enthalpy_kcal_per_mol": 116.7}
{"substituent": "carboxy", "molecule": "NC(=O)c1cscc1C(=O)O", "product": "NC(=O)c1[c]scc1C(=O)O + [H]", "bond_dissociation_enthalpy_kcal_per_mol": 117.0}
{"substituent": "phenyl", "molecule": "NC(=O)c1cscc1-c1ccccc1", "product": "NC(=O)c1[c]scc1-c1ccccc1 + [H]", "bond_dissociation_enthalpy_kcal_per_mol": 118.9}
{"substituent": "acetyl", "molecule": "CC(=O)c1cscc1C(N)=O", "product": "CC(=O)c1cs[c]c1C(N)=O + [H]", "bond_dissociation_enthalpy_kcal_per_mol": 119.8}
{"substituent": "methoxy", "molecule": "COc1cscc1C(N)=O", "product": "COc1cs[c]c1C(N)=O + [H]", "bond_dissociation_enthalpy_kcal_per_mol": 119.9}
{"substituent": "cyano", "molecule": "N#Cc1cscc1C(N)=O", "product": "N#Cc1cs[c]c1C(N)=O + [H]", "bond_dissociation_enthalpy_kcal_per_mol": 120.7}

## Hydrolysis of the C(=O)-O bond with O

{"substituent": "sulfooxy", "molecule": "O=C(COS(=O)(=O)O)OC[N+](=O)[O-]", "product": "O=C(O)COS(=O)(=O)O + O=[N+]([O-])CO", "reaction_enthalpy_kcal_per_mol": -1.8}
{"substituent": "nitro", "molecule": "O=C(C[N+](=O)[O-])OC[N+](=O)[O-]", "product": "O=C(O)C[N+](=O)[O-] + O=[N+]([O-])CO", "reaction_enthalpy_kcal_per_mol": -1.2}
{"substituent": "fluoro", "molecule": "O=C(CF)OC[N+](=O)[O-]", "product": "O=C(O)CF + O=[N+]([O-])CO", "reaction_enthalpy_kcal_per_mol": -0.6}
{"substituent": "methylsulfonyl", "molecule": "CS(=O)(=O)CC(=O)OC[N+](=O)[O-]", "product": "CS(=O)(=O)CC(=O)O + O=[N+]([O-])CO", "reaction_enthalpy_kcal_per_mol": -0.3}
{"substituent": "hydroxymethyl", "molecule": "O=C(CCO)OC[N+](=O)[O-]", "product": "O=C(O)CCO + O=[N+]([O-])CO", "reaction_enthalpy_kcal_per_mol": -0.2}
{"substituent": "bromo", "molecule": "O=C(CBr)OC[N+](=O)[O-]", "product": "O=C(O)CBr + O=[N+]([O-])CO", "reaction_enthalpy_kcal_per_mol": 0.1}
{"substituent": "H", "molecule": "CC(=O)OC[N+](=O)[O-]", "product": "CC(=O)O + O=[N+]([O-])CO", "reaction_enthalpy_kcal_per_mol": 0.2}
{"substituent": "methylthio", "molecule": "CSCC(=O)OC[N+](=O)[O-]", "product": "CSCC(=O)O + O=[N+]([O-])CO", "reaction_enthalpy_kcal_per_mol": 0.3}